Calculated reaction thermochemistry (isolated molecules, 298.15 K, ±0.8 kcal/mol)

reaction: ΔH (kcal/mol)
Nc1ccc2ccc(N)nc2c1 + chlorine, ClCl ⇌ Nc1ccc2c(Cl)cc(N)nc2c1 + hydrogen chloride, Cl: -29.8
Nc1ccc2ccc(O)nc2c1 + chlorine, ClCl ⇌ Nc1cc2nc(O)ccc2cc1Cl + hydrogen chloride, Cl: -29.9